**Calculated conformers (gas phase, atoms numbered as in the SMILES, hydrogens last, ±0.004 eV)**

CCNS(=O)(=O)[C@H](N(C)COC)C(C)(C)[C@@]1([N+](=O)[O-])C[C@H]1C#N

conformer,shape,ΔE (eV)
1,C1-C2-N3-S4 -175°; C2-N3-S4-O5 42°; N3-S4-C7-N8 -54°; S4-C7-N8-C9 107°; C7-N8-C10-O11 89°; hydrogen bond N3-H···O11 1.93 Å,0.000
2,C1-C2-N3-S4 -171°; C2-N3-S4-O5 -27°; N3-S4-C7-N8 -154°; S4-C7-N8-C9 -40°; C7-N8-C10-O11 63°,0.157
3,C1-C2-N3-S4 -87°; C2-N3-S4-O5 21°; N3-S4-C7-N8 -61°; S4-C7-N8-C9 88°; C7-N8-C10-O11 -137°,0.189
4,C1-C2-N3-S4 -85°; C2-N3-S4-O5 23°; N3-S4-C7-N8 -46°; S4-C7-N8-C9 -45°; C7-N8-C10-O11 45°,0.318

C#Cc1ccnc(NC(=O)[C@H](N)c2nnc[nH]2)c1

conformer,shape,ΔE (eV)
1,N6-C7-N8-C9 -179°; C7-N8-C9-O10 -1°; N8-C9-C11-N12 -1°; C9-C11-N12-H24 118°; C9-C11-C13-N14 139°; hydrogen bond N8-H···N12 2.09 Å; hydrogen bond N12-H···N14 2.22 Å; hydrogen bond N17-H···O10 2.16 Å,0.000
2,N6-C7-N8-C9 179°; C7-N8-C9-O10 -1°; N8-C9-C11-N12 166°; C9-C11-N12-H24 15°; C9-C11-C13-N14 -67°; hydrogen bond N8-H···N14 2.11 Å; hydrogen bond N12-H···O10 2.07 Å,0.077

CC(C)(CCCc1nccnn1)c1cnccn1

conformer,shape,ΔE (eV)
1,C1-C2-C4-C5 179°; C2-C4-C5-C6 158°; C4-C5-C6-C7 -68°; C5-C6-C7-N8 -67°; C1-C2-C13-C14 -116°,0.000
2,C1-C2-C4-C5 -179°; C2-C4-C5-C6 173°; C4-C5-C6-C7 179°; C5-C6-C7-N8 -79°; C1-C2-C13-C14 -117°,0.029
3,C1-C2-C4-C5 -179°; C2-C4-C5-C6 177°; C4-C5-C6-C7 63°; C5-C6-C7-N8 -107°; C1-C2-C13-C14 -118°,0.037
4,C1-C2-C4-C5 -176°; C2-C4-C5-C6 -178°; C4-C5-C6-C7 66°; C5-C6-C7-N8 -155°; C1-C2-C13-C14 -117°,0.040
5,C1-C2-C4-C5 -56°; C2-C4-C5-C6 -73°; C4-C5-C6-C7 -59°; C5-C6-C7-N8 -33°; C1-C2-C13-C14 -5°,0.043

O=C/C=C/c1cccc(-c2ccccc2)c1

conformer,shape,ΔE (eV)
1,O1-C2-C3-C4 -179°; C3-C4-C5-C6 -176°; C8-C9-C10-C11 -39°,0.000
2,O1-C2-C3-C4 179°; C3-C4-C5-C6 0°; C8-C9-C10-C11 143°,0.000
3,O1-C2-C3-C4 0°; C3-C4-C5-C6 -175°; C8-C9-C10-C11 -140°,0.087
4,O1-C2-C3-C4 0°; C3-C4-C5-C6 1°; C8-C9-C10-C11 142°,0.087
5,O1-C2-C3-C4 -1°; C3-C4-C5-C6 -9°; C8-C9-C10-C11 -37°,0.089

O=C/C=C\c1cccc(-c2ccccc2)c1

conformer,shape,ΔE (eV)
1,O1-C2-C3-C4 -171°; C3-C4-C5-C6 -142°; C8-C9-C10-C11 -37°,0.000
2,O1-C2-C3-C4 174°; C3-C4-C5-C6 -42°; C8-C9-C10-C11 -38°,0.009
3,O1-C2-C3-C4 -173°; C3-C4-C5-C6 -142°; C8-C9-C10-C11 -141°,0.010
4,O1-C2-C3-C4 -173°; C3-C4-C5-C6 40°; C8-C9-C10-C11 -39°,0.011

COC(=O)c1cnc(/C=C/c2ccc(O[C@H](C)CCO)cc2)cn1

conformer,shape,ΔE (eV)
1,C1-O2-C3-O4 0°; O2-C3-C5-C6 177°; N7-C8-C9-C10 -3°; C9-C10-C11-C12 -11°; C13-C14-O15-C16 -9°,0.000
2,C1-O2-C3-O4 0°; O2-C3-C5-C6 180°; N7-C8-C9-C10 1°; C9-C10-C11-C12 -176°; C13-C14-O15-C16 163°,0.025
3,C1-O2-C3-O4 0°; O2-C3-C5-C6 179°; N7-C8-C9-C10 172°; C9-C10-C11-C12 -6°; C13-C14-O15-C16 174°,0.041
4,C1-O2-C3-O4 0°; O2-C3-C5-C6 2°; N7-C8-C9-C10 -170°; C9-C10-C11-C12 -171°; C13-C14-O15-C16 -7°,0.082
5,C1-O2-C3-O4 0°; O2-C3-C5-C6 -1°; N7-C8-C9-C10 -1°; C9-C10-C11-C12 -5°; C13-C14-O15-C16 177°,0.083